Calculated heats of reaction (isolated molecules, 298.15 K, ±0.6 kcal/mol)

reaction: type | reaction enthalpy (kcal/mol) | ΔG (kcal/mol)
CSC(CN)C(=O)O + C (methane) ⇌ CSC(C)CN + O=CO (formic acid): exchange of groups with methane | 9.8 | 7.0
CSC(CN)C(=O)O + CN (methylamine) ⇌ CNC(=O)C(CN)SC + O (water): condensation of the acid with methylamine | -7.7 | -7.5
CSC(CN)C(=O)O + ClCl (chlorine) ⇌ CSC(Cl)(CN)C(=O)O + Cl (hydrogen chloride): chlorination of a saturated carbon | -27.0 | -26.1
CSC(CN)C(=O)O + CO (methanol) ⇌ COC(=O)C(CN)SC + O (water): esterification with methanol | -3.2 | -2.7